# Conformers of CC(=O)[C@@H]1CC[C@@H](O[C@@H](Cc2ccns2)OC(F)(F)F)O1, computed (isolated molecules, atoms numbered as in the SMILES, hydrogens last, from a machine-learned potential, ±0.4 kJ/mol)

conformer: shape, relative energy (kJ/mol)
- 1: C1-C2-C4-C5 155°; C6-C7-O8-C9 -168°; C7-O8-C9-C10 -55°; O8-C9-C10-C11 -56°; C9-C10-C11-C12 155°, 0.00
- 2: C1-C2-C4-C5 148°; C6-C7-O8-C9 176°; C7-O8-C9-C10 106°; O8-C9-C10-C11 -175°; C9-C10-C11-C12 -73°, 3.64
- 3: C1-C2-C4-C5 -91°; C6-C7-O8-C9 172°; C7-O8-C9-C10 148°; O8-C9-C10-C11 -66°; C9-C10-C11-C12 -132°, 3.91
- 4: C1-C2-C4-C5 156°; C6-C7-O8-C9 171°; C7-O8-C9-C10 155°; O8-C9-C10-C11 53°; C9-C10-C11-C12 -119°, 5.63
- 5: C1-C2-C4-C5 148°; C6-C7-O8-C9 -166°; C7-O8-C9-C10 167°; O8-C9-C10-C11 -179°; C9-C10-C11-C12 -94°, 6.45